Calculated reaction enthalpies from bond strengths (isolated molecules, 298.15 K, bond dissociation enthalpies in kJ/mol, from a machine-learned potential, ±2 kJ/mol):

C=CCC(C#N)c1ccc(OC)cc1 + chloromethane, CCl → C=CCC(C)C#N + COc1ccc(Cl)cc1; broken C-C in C=CCC(C#N)c1ccc(OC)cc1 401.1, C-Cl in chloromethane, CCl 349.7; formed C-C in C=CCC(C)C#N 346.2, C-Cl in COc1ccc(Cl)cc1 408.1; ΔH 750.8 - 754.3 = -3.5 kJ/mol

C=CCCC(C#N)C#N + hydrogen sulfide, S → C=CCCS + N#CCC#N; broken C-C in C=CCCC(C#N)C#N 332.6, S-H in hydrogen sulfide, S 380.5; formed C-S in C=CCCS 315.4, C-H in N#CCC#N 370.1; ΔH 713.1 - 685.5 = 27.6 kJ/mol

C=CCCC(C#N)P(C)C + chloromethane, CCl → CCC(C#N)P(C)C + C=CCCl; broken C-C in C=CCCC(C#N)P(C)C 316.4, C-Cl in chloromethane, CCl 349.7; formed C-C in CCC(C#N)P(C)C 375.9, C-Cl in C=CCCl 290.4; ΔH 666.1 - 666.3 = -0.2 kJ/mol

C=CCCC(C)C#N + water, O → CC(O)C#N + 1-butene, C=CCC; broken C-C in C=CCCC(C)C#N 344.9, O-H in water, O 496.4; formed C-O in CC(O)C#N 353.3, C-H in 1-butene, C=CCC 425.1; ΔH 841.3 - 778.4 = 62.9 kJ/mol

CC(=O)CC(C#N)Cc1ccccc1 + hydrogen peroxide, OO → water, O + CC(=O)CC(O)(C#N)Cc1ccccc1; broken H-C in CC(=O)CC(C#N)Cc1ccccc1 380.6, O-O in hydrogen peroxide, OO 209.5; formed H-O in water, O 496.4, C-O in CC(=O)CC(O)(C#N)Cc1ccccc1 364.9; ΔH 590.1 - 861.3 = -271.2 kJ/mol

CC(=O)CC(C#N)[N+](=O)[O-] + chloromethane, CCl → acetonitrile, CC#N + CC(=O)CC(Cl)[N+](=O)[O-]; broken C-C in CC(=O)CC(C#N)[N+](=O)[O-] 459.5, C-Cl in chloromethane, CCl 349.7; formed C-C in acetonitrile, CC#N 511.7, C-Cl in CC(=O)CC(Cl)[N+](=O)[O-] 323.3; ΔH 809.2 - 835.0 = -25.8 kJ/mol